Vibrations (computed, isolated molecules, harmonic)

COC(=O)[C@H](O)OC(C)=O, C5H8O5

Harmonic vibrations (cm^-1): 47, 65, 82, 110, 140, 161, 188, 212, 297, 316, 371, 396, 480, 542, 601, 624, 711, 828, 855, 947, 1024, 1029, 1064, 1074, 1169, 1187, 1222, 1262, 1289, 1336, 1400, 1420, 1467, 1480, 1487, 1490, 1498, 1508, 1801, 1814, 3068, 3070, 3112, 3144, 3156, 3185, 3188, 3761
Zero-point energy: 3.761 eV
Entropy at 298.15 K (vibrations below 60 cm^-1 counted as 60): 436.3 J/(mol K)
Rotational constants (GHz): 1.929, 1.109, 0.873

COC(=O)[C@H](O)SC, C4H8O3S

Harmonic vibrations (cm^-1): 52, 85, 106, 148, 165, 202, 214, 272, 355, 384, 444, 496, 648, 731, 750, 819, 927, 979, 995, 1027, 1115, 1185, 1216, 1236, 1286, 1328, 1359, 1446, 1475, 1486, 1494, 1498, 1507, 1776, 3052, 3070, 3105, 3145, 3153, 3155, 3189, 3737
Zero-point energy: 3.398 eV
Entropy at 298.15 K (vibrations below 60 cm^-1 counted as 60): 408.1 J/(mol K)
Rotational constants (GHz): 2.607, 1.196, 1.076

COC(=O)COC(=O)[C@H](O)CN, C6H11NO5

Harmonic vibrations (cm^-1): 34, 46, 49, 92, 120, 145, 176, 195, 218, 242, 270, 311, 349, 361, 422, 442, 535, 579, 589, 644, 692, 812, 864, 869, 888, 938, 1024, 1054, 1062, 1066, 1100, 1143, 1186, 1210, 1222, 1249, 1270, 1308, 1330, 1340, 1366, 1393, 1429, 1461, 1477, 1483, 1497, 1507, 1508, 1654, 1796, 1807, 3012, 3030, 3070, 3100, 3106, 3155, 3161, 3186, 3515, 3602, 3745
Zero-point energy: 5.053 eV
Entropy at 298.15 K (vibrations below 60 cm^-1 counted as 60): 478.4 J/(mol K)
Rotational constants (GHz): 1.959, 0.499, 0.453

COC(=O)COC(=O)[C@H](O)Cl, C5H7ClO5

Harmonic vibrations (cm^-1): 31, 46, 56, 98, 142, 158, 164, 222, 249, 333, 340, 355, 416, 476, 540, 578, 638, 711, 754, 810, 915, 924, 1017, 1059, 1094, 1149, 1186, 1218, 1233, 1267, 1288, 1303, 1353, 1418, 1467, 1482, 1485, 1498, 1508, 1805, 1828, 3071, 3098, 3156, 3162, 3163, 3189, 3735
Zero-point energy: 3.545 eV
Entropy at 298.15 K (vibrations below 60 cm^-1 counted as 60): 456.7 J/(mol K)
Rotational constants (GHz): 2.650, 0.421, 0.392

COC(=O)COC(=O)[C@H](O)F, C5H7FO5

Harmonic vibrations (cm^-1): 34, 50, 56, 98, 143, 161, 199, 224, 266, 349, 356, 370, 482, 507, 578, 597, 696, 715, 813, 916, 924, 1015, 1029, 1060, 1095, 1185, 1186, 1219, 1248, 1279, 1306, 1353, 1384, 1418, 1470, 1483, 1498, 1502, 1508, 1808, 1829, 3071, 3099, 3139, 3156, 3164, 3189, 3745
Zero-point energy: 3.594 eV
Entropy at 298.15 K (vibrations below 60 cm^-1 counted as 60): 447.5 J/(mol K)
Rotational constants (GHz): 3.058, 0.510, 0.479

COC(=O)COC(=O)[C@H](O)NC(C)=O, C7H11NO6

Harmonic vibrations (cm^-1): 12, 29, 38, 57, 78, 88, 125, 144, 149, 162, 211, 236, 289, 335, 352, 359, 387, 426, 448, 510, 570, 579, 600, 637, 695, 728, 824, 864, 917, 973, 1019, 1030, 1058, 1060, 1084, 1131, 1153, 1187, 1218, 1241, 1266, 1277, 1296, 1323, 1380, 1406, 1416, 1455, 1475, 1481, 1482, 1497, 1498, 1509, 1559, 1758, 1809, 1826, 3060, 3061, 3069, 3097, 3141, 3153, 3158, 3158, 3186, 3662, 3734
Zero-point energy: 5.282 eV
Entropy at 298.15 K (vibrations below 60 cm^-1 counted as 60): 528.6 J/(mol K)
Rotational constants (GHz): 1.611, 0.336, 0.309